**Enthalpies of isomers of C15H18N4O, calculated (isolated molecules, 298.15 K, machine-learned potential, ±0.013 eV)**

isomer	enthalpy above the lowest of these (eV)
Nc1occc1NC/C=C/c1cccc2c1CNCN2	0.001
Nc1occc1NC/C=C\c1cccc2c1CNCN2	0.000